# Conformers (computed, isolated molecules, atoms numbered as in the SMILES, hydrogens last, machine-learned potential, ±0.1 kcal/mol)

## CC(=O)C[C@@H]1CC[C@@H](C(F)(F)F)C1

conformer: shape | energy above the lowest (kcal/mol)
1: C1-C2-C4-C5 170°; C2-C4-C5-C6 -68°; C7-C8-C9-F10 62° | 0.00
2: C1-C2-C4-C5 -169°; C2-C4-C5-C6 -176°; C7-C8-C9-F10 63° | 0.17
3: C1-C2-C4-C5 -177°; C2-C4-C5-C6 64°; C7-C8-C9-F10 -62° | 0.62
4: C1-C2-C4-C5 -84°; C2-C4-C5-C6 -64°; C7-C8-C9-F10 -57° | 0.79
5: C1-C2-C4-C5 172°; C2-C4-C5-C6 -72°; C7-C8-C9-F10 57° | 0.88

## CC(=O)C[C@@H]1CC[C@H](C(F)(F)F)C1

1: C1-C2-C4-C5 -172°; C2-C4-C5-C6 -175°; C7-C8-C9-F10 -176° | 0.00
2: C1-C2-C4-C5 169°; C2-C4-C5-C6 -70°; C7-C8-C9-F10 -176° | 0.07
3: C1-C2-C4-C5 176°; C2-C4-C5-C6 59°; C7-C8-C9-F10 -58° | 1.82